Computed bond lengths and angles (isolated molecules, atoms numbered as in the SMILES, hydrogens last)

**C[Si](C)(C)CC(=N)c1ccc(N)cc1**

bond: length (Å)
C1-Si2: 1.864
Si2-C3: 1.868
Si2-C4: 1.869
Si2-C5: 1.892
C5-C6: 1.496
C6=N7: 1.282
C6-C8: 1.489
C8:C9: 1.396
C9:C10: 1.387
C10:C11: 1.396
C11-N12: 1.392
C11:C13: 1.397
C13:C14: 1.385
C14:C8: 1.397

angle: value (degrees)
C1-Si2-C3: 110.1
C1-Si2-C4: 110.5
C1-Si2-C5: 108.8
C3-Si2-C4: 109.7
C3-Si2-C5: 110.4
C4-Si2-C5: 107.2
Si2-C5-C6: 112.6
C5-C6-N7: 118.5
C5-C6-C8: 118.0
N7-C6-C8: 123.4
C6-C8-C9: 122.2
C6-C8-C14: 120.2
C9-C8-C14: 117.6
C8-C9-C10: 121.3

**Cc1ccc(C(=N)CCC(=O)O)cc1**

bond: length (Å)
C1-C2: 1.501
C2:C3: 1.395
C3:C4: 1.388
C4:C5: 1.396
C5-C6: 1.485
C6=N7: 1.279
C6-C8: 1.508
C8-C9: 1.531
C9-C10: 1.520
C10=O11: 1.203
C10-O12: 1.335
C5:C13: 1.396
C13:C14: 1.388
C14:C2: 1.394

angle: value (degrees)
C1-C2-C3: 121.1
C1-C2-C14: 120.8
C3-C2-C14: 118.1
C2-C3-C4: 121.0
C3-C4-C5: 120.7
C4-C5-C6: 120.5
C4-C5-C13: 118.4
C6-C5-C13: 121.1
C5-C6-N7: 123.5
C5-C6-C8: 117.5
N7-C6-C8: 119.1
C6-C8-C9: 115.6
C8-C9-C10: 114.5
C9-C10-O11: 122.4

**Cc1ccc(C(=N)CN)cc1**

bond: length (Å)
C1-C2: 1.502
C2:C3: 1.395
C3:C4: 1.387
C4:C5: 1.397
C5-C6: 1.488
C6=N7: 1.277
C6-C8: 1.518
C8-N9: 1.448
C5:C10: 1.396
C10:C11: 1.389
C11:C2: 1.393

angle: value (degrees)
C1-C2-C3: 121.0
C1-C2-C11: 120.9
C3-C2-C11: 118.1
C2-C3-C4: 121.0
C3-C4-C5: 120.9
C4-C5-C6: 120.4
C4-C5-C10: 118.2
C6-C5-C10: 121.4
C5-C6-N7: 124.4
C5-C6-C8: 117.4
N7-C6-C8: 118.2
C6-C8-N9: 115.9
C5-C10-C11: 120.7
C10-C11-C2: 121.2

**Cc1ccc(C(=N)COC(F)(F)F)cc1**

bond: length (Å)
C1-C2: 1.502
C2:C3: 1.392
C3:C4: 1.391
C4:C5: 1.395
C5-C6: 1.482
C6=N7: 1.273
C6-C8: 1.511
C8-O9: 1.428
O9-C10: 1.340
C10-F11: 1.337
C10-F12: 1.318
C10-F13: 1.337
C5:C14: 1.398
C14:C15: 1.385
C15:C2: 1.398

angle: value (degrees)
C1-C2-C3: 121.0
C1-C2-C15: 120.9
C3-C2-C15: 118.2
C2-C3-C4: 120.9
C3-C4-C5: 120.7
C4-C5-C6: 122.0
C4-C5-C14: 118.6
C6-C5-C14: 119.5
C5-C6-N7: 120.3
C5-C6-C8: 115.9
N7-C6-C8: 123.8
C6-C8-O9: 108.3
C8-O9-C10: 114.8
O9-C10-F11: 112.4